## Conformers, computed (gas phase, atoms numbered as in the SMILES, hydrogens last, from a machine-learned potential, ±0.004 eV)

### C[C@@H]1CCN(CO)C(=O)C1

conformer: shape | energy above the lowest (eV)
- 1: C4-N5-C6-O7 91°; N5-C6-O7-H21 69°; hydrogen bond O7-H···O9 2.24 Å | 0.000
- 2: C4-N5-C6-O7 -106°; N5-C6-O7-H21 -67°; hydrogen bond O7-H···O9 2.22 Å | 0.024
- 3: C4-N5-C6-O7 -90°; N5-C6-O7-H21 -70°; hydrogen bond O7-H···O9 2.25 Å | 0.030
- 4: C4-N5-C6-O7 108°; N5-C6-O7-H21 67°; hydrogen bond O7-H···O9 2.21 Å | 0.059

### [N-]=[N+]=NC(=O)/C=C/Cl

- 1: N2-N3-C4-O5 0°; N3-C4-C6-C7 -180° | 0.000
- 2: N2-N3-C4-O5 0°; N3-C4-C6-C7 0° | 0.004